**Computed conformers (gas phase, atoms numbered as in the SMILES, hydrogens last, ±0.4 kJ/mol)**

CN(C)[C@H]1N[C@H]1C(F)(F)F:

| conformer | shape | ΔE (kJ/mol) |
| --- | --- | --- |
| 1 | C1-N2-C4-N5 -163°; N5-C6-C7-F8 26° | 0.00 |
| 2 | C1-N2-C4-N5 -162°; N5-C6-C7-F8 22° | 0.10 |
| 3 | C1-N2-C4-N5 -31°; N5-C6-C7-F8 -115° | 13.96 |
| 4 | C1-N2-C4-N5 84°; N5-C6-C7-F8 138° | 18.39 |
| 5 | C1-N2-C4-N5 -136°; N5-C6-C7-F8 -83° | 26.42 |

CN(C)[C@H]1N[C@H]1C(F)F:

| conformer | shape | ΔE (kJ/mol) |
| --- | --- | --- |
| 1 | C1-N2-C4-N5 -159°; N5-C6-C7-F8 -79° | 0.00 |
| 2 | C1-N2-C4-N5 -160°; N5-C6-C7-F8 145° | 14.17 |
| 3 | C1-N2-C4-N5 -58°; N5-C6-C7-F8 -87° | 33.02 |

CN(C)[C@H]1N[C@@H]1C(F)F:

| conformer | shape | ΔE (kJ/mol) |
| --- | --- | --- |
| 1 | C1-N2-C4-N5 84°; N5-C6-C7-F8 -154° | 0.00 |
| 2 | C1-N2-C4-N5 83°; N5-C6-C7-F8 -52° | 3.97 |
| 3 | C1-N2-C4-N5 83°; N5-C6-C7-F8 77° | 8.77 |
| 4 | C1-N2-C4-N5 -38°; N5-C6-C7-F8 -40° | 9.41 |
| 5 | C1-N2-C4-N5 76°; N5-C6-C7-F8 76° | 11.79 |

CN(C)[C@H]1N[C@H]1CO:

| conformer | shape | ΔE (kJ/mol) |
| --- | --- | --- |
| 1 | C1-N2-C4-N5 78°; N5-C6-C7-O8 29°; C6-C7-O8-H20 47°; hydrogen bond O8-H···N2 1.93 Å | 0.00 |
| 2 | C1-N2-C4-N5 -160°; N5-C6-C7-O8 36°; C6-C7-O8-H20 29°; hydrogen bond O8-H···N2 1.92 Å | 5.12 |
| 3 | C1-N2-C4-N5 77°; N5-C6-C7-O8 -67°; C6-C7-O8-H20 58° | 6.62 |
| 4 | C1-N2-C4-N5 76°; N5-C6-C7-O8 161°; C6-C7-O8-H20 178° | 10.70 |
| 5 | C1-N2-C4-N5 76°; N5-C6-C7-O8 160°; C6-C7-O8-H20 73° | 12.48 |

CN(C)[C@H]1N[C@@H]1CO:

| conformer | shape | ΔE (kJ/mol) |
| --- | --- | --- |
| 1 | C1-N2-C4-N5 83°; N5-C6-C7-O8 67°; C6-C7-O8-H20 -53° | 0.00 |
| 2 | C1-N2-C4-N5 -154°; N5-C6-C7-O8 -157°; C6-C7-O8-H20 -174° | 6.86 |
| 3 | C1-N2-C4-N5 -54°; N5-C6-C7-O8 -33°; C6-C7-O8-H20 41°; hydrogen bond O8-H···N5 2.16 Å | 8.49 |
| 4 | C1-N2-C4-N5 82°; N5-C6-C7-O8 -154°; C6-C7-O8-H20 -72° | 8.50 |
| 5 | C1-N2-C4-N5 -160°; N5-C6-C7-O8 -39°; C6-C7-O8-H20 174° | 9.50 |

CN(C)[C@H]1N[C@H]1[N+](=O)[O-]:

| conformer | shape | ΔE (kJ/mol) |
| --- | --- | --- |
| 1 | C1-N2-C4-N5 80°; N5-C6-N7-O8 -6°; hydrogen bond N5-H···O8 2.22 Å | 0.00 |
| 2 | C1-N2-C4-N5 74°; N5-C6-N7-O8 161° | 10.12 |
| 3 | C1-N2-C4-N5 -164°; N5-C6-N7-O8 159° | 18.94 |
| 4 | C1-N2-C4-N5 -132°; N5-C6-N7-O8 10° | 21.79 |
| 5 | C1-N2-C4-N5 -55°; N5-C6-N7-O8 177° | 24.67 |